Calculated reaction enthalpies from bond strengths (isolated molecules, 298.15 K, bond dissociation enthalpies in kcal/mol, ±0.5 kcal/mol)

SC1CCCC(S)CC1 + CCl (chloromethane) -> C (methane) + SC1CCCC(S)C(Cl)C1
Broken: H-C in SC1CCCC(S)CC1 95.0, C-Cl in CCl (chloromethane) 83.6
Formed: H-C in C (methane) 104.7, C-Cl in SC1CCCC(S)C(Cl)C1 80.1
ΔH = 178.6 - 184.8 = -6.2 kcal/mol